## Geometry and vibrations (calculated, gas phase, Å, at the energy minimum)

### Cc1cccc(OCCN(/C=N\O)C[C@@]23CCCC[C@H]2CCC3)c1, C20H30N2O2

Frequencies (harmonic, cm-1): 15, 18, 26, 30, 38, 67, 73, 84, 100, 138, 144, 180, 198, 209, 218, 222, 250, 268, 300, 316, 323, 345, 349, 360, 378, 402, 434, 451, 462, 481, 488, 500, 518, 540, 573, 580, 588, 606, 628, 706, 734, 738, 765, 788, 790, 801, 826, 852, 858, 879, 880, 882, 902, 906, 917, 922, 924, 943, 948, 961, 982, 987, 1010, 1018, 1018, 1035, 1060, 1064, 1078, 1086, 1091, 1098, 1107, 1116, 1124, 1136, 1157, 1170, 1186, 1197, 1213, 1219, 1229, 1241, 1255, 1272, 1282, 1290, 1293, 1299, 1315, 1324, 1329, 1334, 1339, 1350, 1352, 1357, 1364, 1372, 1379, 1383, 1387, 1402, 1413, 1414, 1417, 1423, 1433, 1474, 1486, 1491, 1494, 1496, 1500, 1502, 1509, 1511, 1511, 1518, 1522, 1526, 1530, 1636, 1662, 1722, 2973, 3018, 3019, 3026, 3031, 3039, 3044, 3044, 3047, 3054, 3060, 3068, 3069, 3075, 3081, 3089, 3096, 3100, 3102, 3104, 3106, 3113, 3128, 3174, 3174, 3176, 3186, 3192, 3218, 3850
Zero-point energy: 1254.7 kJ/mol
Entropy at 298.15 K (vibrations below 60 cm^-1 counted as 60): 666.8 J/(mol K)
Rotational constants (GHz): 0.452, 0.111, 0.096

54
C20H30N2O2
C -2.360 0.135 6.866
C -1.404 0.565 5.790
C -0.098 0.946 6.116
C 0.780 1.337 5.120
C 0.390 1.365 3.780
C -0.910 0.994 3.458
O -1.426 0.993 2.194
C -0.616 1.461 1.129
C 0.320 0.376 0.609
N 0.895 0.757 -0.677
C 1.798 1.775 -0.824
N 2.647 2.325 -0.032
O 2.647 1.743 1.266
C 0.122 0.402 -1.866
C 0.657 -0.842 -2.602
C 0.510 -2.097 -1.747
C -0.965 -2.472 -1.552
C -1.727 -2.582 -2.875
C -1.565 -1.339 -3.755
C -0.084 -1.063 -3.932
C 0.383 0.088 -4.822
C 1.843 0.346 -4.363
C 2.067 -0.554 -3.125
C -1.797 0.593 4.460
H -2.443 0.899 7.639
H -2.016 -0.781 7.348
H -3.353 -0.049 6.462
H 0.223 0.933 7.150
H 1.790 1.627 5.376
H 1.096 1.663 3.020
H -0.053 2.350 1.421
H -1.315 1.742 0.342
H -0.260 -0.532 0.456
H 1.103 0.159 1.325
H 1.840 2.197 -1.820
H 3.348 2.242 1.689
H 0.119 1.254 -2.547
H -0.914 0.251 -1.562
H 1.010 -1.979 -0.783
H 1.018 -2.917 -2.264
H -1.460 -1.733 -0.917
H -1.030 -3.419 -1.014
H -1.344 -3.444 -3.430
H -2.781 -2.778 -2.678
H -2.043 -1.504 -4.724
H -2.069 -0.479 -3.303
H 0.357 -1.981 -4.346
H -0.239 0.972 -4.675
H 0.321 -0.168 -5.879
H 2.558 0.113 -5.150
H 1.991 1.397 -4.114
H 2.521 -1.500 -3.427
H 2.724 -0.104 -2.382
H -2.802 0.314 4.174

### N=C(Cc1ccc([N+](=O)[O-])cc1)OC[C@@H]1CO1, C11H12N2O4

Frequencies (harmonic, cm-1): 15, 21, 40, 52, 55, 78, 92, 152, 220, 224, 269, 295, 338, 347, 386, 416, 417, 488, 519, 528, 558, 641, 658, 669, 712, 767, 828, 835, 852, 861, 862, 875, 883, 902, 934, 956, 987, 998, 1010, 1032, 1037, 1107, 1120, 1120, 1134, 1158, 1172, 1197, 1198, 1202, 1232, 1280, 1296, 1311, 1334, 1345, 1378, 1387, 1423, 1448, 1465, 1476, 1497, 1538, 1538, 1588, 1653, 1656, 1711, 3058, 3083, 3104, 3123, 3132, 3149, 3188, 3189, 3227, 3235, 3236, 3516
Zero-point energy: 592.2 kJ/mol
Entropy at 298.15 K (vibrations below 60 cm^-1 counted as 60): 532.4 J/(mol K)
Rotational constants (GHz): 1.371, 0.162, 0.155

29
C11H12N2O4
N -0.205 -1.392 0.384
C 0.879 -1.045 -0.169
C 1.441 0.345 -0.370
C 0.566 1.430 0.182
C 0.708 1.849 1.506
C -0.114 2.835 2.034
C -1.083 3.393 1.216
N -1.955 4.441 1.763
O -2.804 4.913 1.022
O -1.777 4.774 2.925
C -1.257 3.000 -0.102
C -0.424 2.013 -0.610
O 1.743 -1.942 -0.684
C 1.382 -3.325 -0.580
C 0.499 -3.738 -1.721
C -0.928 -3.966 -1.527
O -0.009 -5.065 -1.604
H -0.703 -0.574 0.721
H 1.598 0.482 -1.440
H 2.428 0.369 0.094
H 1.470 1.401 2.129
H -0.015 3.174 3.053
H -2.025 3.462 -0.701
H -0.542 1.692 -1.636
H 0.888 -3.518 0.370
H 2.325 -3.864 -0.627
H 0.862 -3.477 -2.710
H -1.600 -3.882 -2.371
H -1.347 -3.784 -0.547

### O=[N+]([O-])c1ccc([C@@H]2O[C@H]2B(O)O)cc1, C8H8BNO5

Frequencies (harmonic, cm-1): 35, 45, 59, 66, 100, 153, 162, 213, 262, 324, 360, 386, 418, 478, 500, 529, 545, 560, 631, 643, 668, 697, 704, 761, 798, 840, 853, 859, 880, 890, 913, 986, 1002, 1024, 1034, 1054, 1099, 1119, 1133, 1137, 1193, 1213, 1261, 1292, 1324, 1345, 1386, 1393, 1432, 1461, 1492, 1538, 1587, 1654, 1657, 3125, 3140, 3187, 3203, 3235, 3236, 3807, 3858
Zero-point energy: 436.3 kJ/mol
Entropy at 298.15 K (vibrations below 60 cm^-1 counted as 60): 484.4 J/(mol K)
Rotational constants (GHz): 2.052, 0.222, 0.215

23
C8H8BNO5
O 4.666 -1.444 1.408
N 3.922 -0.580 1.849
O 4.140 0.083 2.852
C 2.674 -0.321 1.121
C 2.412 -1.042 -0.033
C 1.232 -0.784 -0.717
C 0.333 0.170 -0.245
C -0.937 0.405 -0.975
O -1.625 1.612 -0.692
C -2.237 0.364 -0.267
B -3.537 -0.004 -1.068
O -4.257 -1.092 -0.702
O -3.902 0.759 -2.129
C 0.626 0.884 0.916
C 1.803 0.643 1.609
H 3.121 -1.777 -0.376
H 1.011 -1.330 -1.625
H -0.924 0.132 -2.026
H -2.169 0.198 0.802
H -5.024 -1.226 -1.263
H -3.322 1.524 -2.205
H -0.065 1.640 1.261
H 2.056 1.184 2.506